# Enthalpies of isomers (computed, isolated molecules, 298.15 K, from a machine-learned potential, ±0.2 kcal/mol)

## C6H10FNO2

isomer: ΔH relative to the lowest isomer listed (kcal/mol)
CC(=O)NC/C(O)=C\CF: 0.9
CC(=O)NC/C(O)=C/CF: 0.0

## C13H12F2N2

C=C[C@@H](N/C=C/C(F)F)c1ccc(C#N)cc1: 0.0
C=C[C@@H](N/C=C\C(F)F)c1ccc(C#N)cc1: 2.7

## C9H13BrN2O2

C[C@@]1(CO)c2[nH]cnc2CCO[C@H]1Br: 1.3
C[C@@]1(CO)c2[nH]cnc2CCO[C@@H]1Br: 0.0